## Bonds broken and formed, calculated (gas phase, 298.15 K, bond dissociation enthalpies in kJ/mol, ±3 kJ/mol)

NC(C(=O)OCCc1ccccc1)[N+](=O)[O-] + hydrogen fluoride (F) -> fluoromethylbenzene (FCc1ccccc1) + COC(=O)C(N)[N+](=O)[O-]; broken C-C in NC(C(=O)OCCc1ccccc1)[N+](=O)[O-] 333, F-H in hydrogen fluoride (F) 570; formed C-F in fluoromethylbenzene (FCc1ccccc1) 414, C-H in COC(=O)C(N)[N+](=O)[O-] 420; ΔH 903 - 834 = 69 kJ/mol

COC(=O)C=C(C)c1ccc(Cl)cc1 + hydrogen ([H][H]) -> COC(=O)C=Cc1ccc(Cl)cc1 + methane (C); broken C-C in COC(=O)C=C(C)c1ccc(Cl)cc1 396, H-H in hydrogen ([H][H]) 435; formed C-H in COC(=O)C=Cc1ccc(Cl)cc1 443, C-H in methane (C) 438; ΔH 831 - 881 = -50 kJ/mol